Isomers, calculated (isolated molecules, 298.15 K):

C13H13F3 (±0.7 kcal/mol):

isomer,relative enthalpy (kcal/mol)
Cc1ccc(C2=CCC[C@@H]2C(F)(F)F)cc1,0.0
FC(F)(F)[C@@H]1C=CCC[C@H]1c1ccccc1,2.9
FC(F)(F)c1ccc([C@H]2[C@@H]3CCC[C@@H]32)cc1,12.4
C=CC[C@@H]1C[C@H]1c1ccc(C(F)(F)F)cc1,29.2
FC(F)(F)c1ccc(C2CC2)c(C2CC2)c1,36.0

C11H21NO2 (±0.2 kcal/mol):

isomer,relative enthalpy (kcal/mol)
OC[C@@H]([C@H]1CCCN1)[C@H]1CCCCO1,0.0
OC[C@@H]([C@@H]1CCCN1)[C@@H]1CCCCO1,2.3
OC[C@H]([C@@H]1CCCCO1)[C@H]1CCCN1,2.3
OC[C@@H]([C@@H]1CCCCO1)[C@H]1CCCN1,3.2

C13H18N2O (±0.3 kcal/mol):

isomer,relative enthalpy (kcal/mol)
CC(C)(C)[C@@H]1C(=O)N[C@H]1c1ccc(N)cc1,0.0
CC(C)(C)[C@@H]1C(=O)N[C@@H]1c1ccc(N)cc1,3.3

C18H26N2O2 (±0.9 kcal/mol):

isomer,relative enthalpy (kcal/mol)
CCOc1cccc(NC(=O)N[C@@H]2CCC[C@@H]3CCC[C@H]32)c1,0.0
COc1ccccc1/C=N/[C@@H]1CCC[C@](/C=N/O)(C(C)C)C1,66.4

C9H21N3O2Si (±0.2 kcal/mol):

isomer,relative enthalpy (kcal/mol)
C[Si](C)(C)[C@@H]1[C@@H](CN)CCN[C@H]1[N+](=O)[O-],0.0
C[Si](C)(C)[C@@H]1[C@H](CN)CCN[C@H]1[N+](=O)[O-],0.2
C[Si](C)(C)[C@@H]1[C@@H](CN)CCN[C@@H]1[N+](=O)[O-],1.4
C[Si](C)(C)[C@@H]1[C@H](CN)CCN[C@@H]1[N+](=O)[O-],5.2

C11H14O (±0.5 kcal/mol):

isomer,relative enthalpy (kcal/mol)
CC(C)CC(=O)c1ccccc1,0.0
Cc1ccc2c(c1CO)CCC2,1.6
CC(C)(C)c1ccc(C=O)cc1,2.5
Cc1ccc(C[C@@H](C)C=O)cc1,5.2
CC(C)(CC=O)c1ccccc1,8.0
C=CCCc1ccc(OC)cc1,27.7
C=C/C=C(/C(=O)C#CC)C(C)C,64.0
C#CC/C=C/C=C/C=C/CCO,79.6